Tautomeric equilibria (computed, isolated molecules, 298.15 K, from a machine-learned potential, ±0.6 kcal/mol)

tautomer A: tautomer B, ΔH (A to B) (kcal/mol), ΔG (A to B) (kcal/mol)
O=[N+]([O-])c1cccc2cc(C(F)(F)F)[nH]c12: O=[N+]([O-])C1C=CC=C2C=C(C(F)(F)F)N=C21, 41.7, 40.7
O=[N+]([O-])c1cccc2cc(CO)[nH]c12: O=[N+]([O-])C1C=CC=C2C=C(CO)N=C21, 42.2, 41.3
O=[N+]([O-])c1cccc2cc(Cl)[nH]c12: O=[N+]([O-])C1C=CC=C2C=C(Cl)N=C21, 41.3, 40.3